Geometry and vibrations, calculated (gas phase, Å, at the energy minimum):

ClCC1=NCCO1, C4H6ClNO:

Vibrational wavenumbers, cm⁻¹: 60, 91, 136, 291, 344, 603, 730, 736, 787, 848, 905, 941, 987, 1031, 1036, 1124, 1186, 1226, 1259, 1277, 1304, 1361, 1405, 1479, 1510, 1535, 1726, 3068, 3077, 3112, 3116, 3144, 3191
Zero-point energy: 63.8 kcal/mol
Entropy at 298.15 K (vibrations below 60 cm^-1 counted as 60): 351.8 J/(mol K)
Rotational constants (GHz): 5.612, 1.293, 1.172

13
ClCC1=NCCO1 C4H6ClNO
Cl -2.13 2.09 -1.01
C -0.36 1.88 -0.91
C -0.02 0.61 -0.22
N 0.55 0.53 0.91
C 0.71 -0.91 1.17
C -0.06 -1.60 0.03
O -0.35 -0.52 -0.89
H 0.05 2.71 -0.35
H 0.02 1.88 -1.93
H 0.31 -1.15 2.15
H 1.77 -1.15 1.17
H -1.01 -2.02 0.36
H 0.51 -2.35 -0.50

CNc1nccc(OCCP(C)C)c1OC(=O)c1nonc1Cl, C13H16ClN4O4P:

Vibrational wavenumbers, cm⁻¹: 21, 24, 27, 37, 55, 63, 70, 78, 105, 122, 133, 149, 162, 183, 201, 206, 219, 225, 238, 249, 260, 271, 281, 286, 337, 350, 369, 388, 438, 458, 460, 527, 555, 565, 600, 628, 634, 655, 662, 680, 706, 723, 743, 767, 787, 792, 792, 833, 851, 872, 885, 908, 923, 934, 966, 975, 981, 1010, 1039, 1048, 1081, 1102, 1111, 1145, 1160, 1203, 1212, 1230, 1259, 1262, 1310, 1313, 1324, 1326, 1338, 1374, 1419, 1428, 1440, 1448, 1465, 1465, 1474, 1480, 1483, 1485, 1490, 1516, 1523, 1532, 1571, 1576, 1624, 1669, 1821, 3020, 3028, 3031, 3037, 3038, 3067, 3088, 3114, 3116, 3117, 3122, 3137, 3154, 3176, 3235, 3643
Zero-point energy: 183.4 kcal/mol
Entropy at 298.15 K (vibrations below 60 cm^-1 counted as 60): 683.1 J/(mol K)
Rotational constants (GHz): 0.240, 0.191, 0.126

39
CNc1nccc(OCCP(C)C)c1OC(=O)c1nonc1Cl C13H16ClN4O4P
C 4.06 0.42 -3.08
N 2.94 -0.06 -2.30
C 1.87 0.76 -2.05
N 1.78 1.91 -2.72
C 0.71 2.67 -2.48
C -0.30 2.37 -1.58
C -0.20 1.17 -0.87
O -1.07 0.72 0.05
C -2.24 1.50 0.29
C -3.13 0.74 1.25
P -2.50 0.32 2.95
C -1.32 1.69 3.26
C -1.31 -1.03 2.59
C 0.90 0.37 -1.13
O 1.10 -0.81 -0.41
C 0.23 -1.81 -0.64
O -0.68 -1.80 -1.41
C 0.56 -2.99 0.21
N 1.73 -3.18 0.74
O 1.64 -4.37 1.40
N 0.39 -4.92 1.29
C -0.28 -4.08 0.56
Cl -1.91 -4.33 0.17
H 4.53 1.30 -2.63
H 4.79 -0.38 -3.15
H 3.73 0.69 -4.08
H 3.12 -0.75 -1.60
H 0.66 3.59 -3.04
H -1.12 3.06 -1.44
H -1.95 2.47 0.70
H -2.76 1.66 -0.66
H -4.03 1.34 1.39
H -3.44 -0.20 0.79
H -1.86 2.64 3.34
H -0.83 1.51 4.21
H -0.56 1.77 2.48
H -1.84 -1.86 2.12
H -0.90 -1.39 3.53
H -0.50 -0.71 1.94

CS(=O)(=O)c1nc2ccc(S)cc2[nH]1, C8H8N2O2S2:

Vibrational wavenumbers, cm⁻¹: 31, 36, 62, 106, 134, 200, 212, 229, 261, 291, 307, 339, 390, 411, 431, 482, 522, 541, 557, 612, 626, 696, 711, 766, 786, 821, 830, 856, 935, 950, 964, 969, 982, 1000, 1092, 1148, 1157, 1196, 1249, 1304, 1312, 1352, 1354, 1385, 1427, 1455, 1462, 1469, 1516, 1532, 1615, 1668, 2721, 3062, 3170, 3182, 3192, 3195, 3216, 3648
Zero-point energy: 97.4 kcal/mol
Entropy at 298.15 K (vibrations below 60 cm^-1 counted as 60): 479.7 J/(mol K)
Rotational constants (GHz): 1.853, 0.245, 0.227

22
CS(=O)(=O)c1nc2ccc(S)cc2[nH]1 C8H8N2O2S2
C -2.26 -2.41 -2.02
S -2.44 -0.66 -1.88
O -2.06 -0.03 -3.10
O -3.71 -0.39 -1.29
C -1.16 -0.25 -0.74
N -0.95 -0.81 0.42
C 0.15 -0.13 0.92
C 0.83 -0.30 2.13
C 1.91 0.51 2.39
C 2.32 1.51 1.47
S 3.72 2.53 1.79
C 1.65 1.70 0.26
C 0.57 0.85 0.01
N -0.29 0.76 -1.05
H -2.36 -2.84 -1.03
H -3.06 -2.74 -2.68
H -1.29 -2.62 -2.46
H 0.51 -1.05 2.84
H 2.46 0.40 3.31
H 3.82 2.24 3.09
H 1.96 2.46 -0.43
H -0.30 1.26 -1.92

CP(C)c1ncc(N)cn1, C6H10N3P:

Vibrational wavenumbers, cm⁻¹: 25, 81, 146, 171, 182, 206, 243, 260, 288, 350, 387, 406, 408, 506, 622, 649, 660, 695, 739, 789, 831, 855, 890, 919, 934, 958, 971, 1050, 1101, 1208, 1225, 1263, 1315, 1320, 1329, 1441, 1453, 1462, 1467, 1473, 1479, 1594, 1631, 1667, 3034, 3036, 3121, 3122, 3146, 3147, 3148, 3149, 3564, 3665
Zero-point energy: 99.8 kcal/mol
Entropy at 298.15 K (vibrations below 60 cm^-1 counted as 60): 426.2 J/(mol K)
Rotational constants (GHz): 2.916, 0.676, 0.578

20
CP(C)c1ncc(N)cn1 C6H10N3P
C 0.54 2.28 -1.73
P -1.03 1.48 -1.24
C -1.50 2.51 0.20
C -0.36 0.02 -0.37
N 0.66 -0.63 -0.96
C 1.09 -1.74 -0.37
C 0.53 -2.24 0.80
N 1.03 -3.37 1.44
C -0.53 -1.50 1.32
N -0.97 -0.38 0.75
H 1.20 2.46 -0.88
H 0.32 3.24 -2.21
H 1.06 1.65 -2.45
H -0.67 2.63 0.90
H -1.82 3.48 -0.15
H -2.33 2.03 0.72
H 1.92 -2.26 -0.85
H 1.51 -4.01 0.83
H 0.37 -3.84 2.03
H -1.03 -1.81 2.23